Computed conformers of COC(=O)NCS(C)(=O)=O (isolated molecules, atoms numbered as in the SMILES, hydrogens last, ±0.1 kcal/mol)

conformer: shape | energy above the lowest (kcal/mol)
- 1: C1-O2-C3-O4 -1°; O2-C3-N5-C6 173°; C3-N5-C6-S7 -96°; N5-C6-S7-C8 68° | 0.00
- 2: C1-O2-C3-O4 2°; O2-C3-N5-C6 -11°; C3-N5-C6-S7 -96°; N5-C6-S7-C8 64° | 2.35
- 3: C1-O2-C3-O4 -1°; O2-C3-N5-C6 -166°; C3-N5-C6-S7 98°; N5-C6-S7-C8 -178° | 3.09
- 4: C1-O2-C3-O4 -5°; O2-C3-N5-C6 -18°; C3-N5-C6-S7 -80°; N5-C6-S7-C8 -66° | 4.54